Calculated reaction thermochemistry (gas phase, 298.15 K, ±2 to 5 kJ/mol):

reaction: reaction enthalpy (kJ/mol) | Gibbs energy of reaction (kJ/mol) | log10 K
O=C1CC(C(=O)O)CO1 + ClCl (chlorine) ⇌ O=C1CC(C(=O)O)C(Cl)O1 + Cl (hydrogen chloride): -127.6 | -123.9 | 21.7
O=C1CC(C(=O)O)CO1 ⇌ O=C1CCCO1 + O=C=O (carbon dioxide): -31.1 | -74.7 | 13.1
O=C1CC(C(=O)O)CO1 + C (methane) ⇌ CC1COC(=O)C1 + O=CO (formic acid): 29.4 | 22.2 | -3.9
O=C1CC(C(=O)O)CO1 + CN (methylamine) ⇌ CNC(=O)C1COC(=O)C1 + O (water): -32.6 | -29.9 | 5.2
O=C1CC(C(=O)O)CO1 + ClCl (chlorine) ⇌ O=C1CC(Cl)(C(=O)O)CO1 + Cl (hydrogen chloride): -107.5 | -104.0 | 18.2
O=C1CC(C(=O)O)CO1 + CO (methanol) ⇌ COC(=O)C1COC(=O)C1 + O (water): -22.5 | -17.2 | 3.0
CC(=O)OCC=Cc1cccc(F)c1 + O (water) ⇌ CC(=O)OCCC(O)c1cccc(F)c1: -44.5 | 12.1 | -2.1
CC(=O)OCC=Cc1cccc(F)c1 + ClCl (chlorine) ⇌ CC(=O)OCC=Cc1cc(F)ccc1Cl + Cl (hydrogen chloride): -117.4 | -114.1 | 20.0
CC(=O)OCC=Cc1cccc(F)c1 + ClCl (chlorine) ⇌ CC(=O)OC(Cl)C=Cc1cccc(F)c1 + Cl (hydrogen chloride): -125.2 | -122.1 | 21.4
CC(=O)OCC=Cc1cccc(F)c1 + Br (hydrogen bromide) ⇌ CC(=O)OCC(Br)Cc1cccc(F)c1: -65.5 | -17.0 | 3.0
CC(=O)OCC=Cc1cccc(F)c1 + Cl (hydrogen chloride) ⇌ CC(=O)OCCC(Cl)c1cccc(F)c1: -55.3 | -8.4 | 1.5
CC(=O)OCC=Cc1cccc(F)c1 + O[N+](=O)[O-] (nitric acid) ⇌ CC(=O)OCC=Cc1cccc(F)c1[N+](=O)[O-] + O (water): -90.4 | -84.2 | 14.7
CC(=O)OCC=Cc1cccc(F)c1 + C=CC=C (1,3-butadiene) ⇌ CC(=O)OCC1CC=CCC1c1cccc(F)c1: -161.5 | -97.0 | 17.0
CC(=O)OCC=Cc1cccc(F)c1 + C (methane) ⇌ C=Cc1cccc(F)c1 + CCOC(C)=O (ethyl acetate): 15.8 | 4.2 | -0.7
CC(=O)Nc1ncnc2c(C(O)CC(C)(C)C3CS3)cccc12 + ClCl (chlorine) ⇌ CC(=O)Nc1ncnc2c(C(O)CC(C)(C)C3SC3Cl)cccc12 + Cl (hydrogen chloride): -110.7 | -107.7 | 18.9
CC(=O)Nc1ncnc2c(C(O)CC(C)(C)C3CS3)cccc12 + O (water) ⇌ CC(=O)O (acetic acid) + CC(C)(CC(O)c1cccc2c(N)ncnc12)C1CS1: -21.9 | -30.7 | 5.4
CC(=O)Nc1ncnc2c(C(O)CC(C)(C)C3CS3)cccc12 + C (methane) ⇌ CC (ethane) + CC(=O)Nc1ncnc2c(C(O)CC(C)C3CS3)cccc12: 24.9 | 16.8 | -2.9
CC(=O)Nc1ncnc2c(C(O)CC(C)(C)C3CS3)cccc12 + ClCl (chlorine) ⇌ CC(=O)Nc1ncnc2c(C(O)CC(C)(C)C3CS3)c(Cl)ccc12 + Cl (hydrogen chloride): -119.1 | -116.6 | 20.4
CC(=O)Nc1ncnc2c(C(O)CC(C)(C)C3CS3)cccc12 + C (methane) ⇌ CC(=O)Nc1ncnc2c(C(C)O)cccc12 + CC(C)(C)C1CS1: 5.0 | -9.7 | 1.7
CC(=O)Nc1ncnc2c(C(O)CC(C)(C)C3CS3)cccc12 + O[N+](=O)[O-] (nitric acid) ⇌ CC(=O)Nc1ncnc2c(C(O)CC(C)(C)C3CS3)cc([N+](=O)[O-])cc12 + O (water): -119.4 | -113.6 | 19.9
CC(=O)Nc1ncnc2c(C(O)CC(C)(C)C3CS3)cccc12 + O[N+](=O)[O-] (nitric acid) ⇌ CC(=O)Nc1nc([N+](=O)[O-])nc2c(C(O)CC(C)(C)C3CS3)cccc12 + O (water): -110.1 | -102.7 | 18.0
CC(=O)Nc1ncnc2c(C(O)CC(C)(C)C3CS3)cccc12 ⇌ CC(=O)Nc1ncnc2c(C=CC(C)(C)C3CS3)cccc12 + O (water): 35.4 | -15.4 | 2.7
CCc1cnco1 + ClCl (chlorine) ⇌ CC(Cl)c1cnco1 + Cl (hydrogen chloride): -118.1 | -115.4 | 20.2
CCc1cnco1 + ClCl (chlorine) ⇌ CCc1cnc(Cl)o1 + Cl (hydrogen chloride): -109.1 | -107.1 | 18.8
CCc1cnco1 + O[N+](=O)[O-] (nitric acid) ⇌ CCc1cnc([N+](=O)[O-])o1 + O (water): -85.0 | -80.1 | 14.0
CCc1cnco1 + O[N+](=O)[O-] (nitric acid) ⇌ CCc1ocnc1[N+](=O)[O-] + O (water): -109.3 | -103.3 | 18.1
CCc1cnco1 + ClCl (chlorine) ⇌ CCc1ocnc1Cl + Cl (hydrogen chloride): -113.5 | -111.7 | 19.6
CCc1cnco1 + ClCl (chlorine) ⇌ ClCCc1cnco1 + Cl (hydrogen chloride): -116.3 | -115.2 | 20.2
CCc1cnco1 + C (methane) ⇌ CC (ethane) + Cc1cnco1: 9.7 | 6.6 | -1.2
CS(=O)c1ccnc(O)c1 + O[N+](=O)[O-] (nitric acid) ⇌ CS(=O)c1cc(O)ncc1[N+](=O)[O-] + O (water): -115.0 | -106.5 | 18.7
CS(=O)c1ccnc(O)c1 + O[N+](=O)[O-] (nitric acid) ⇌ CS(=O)c1ccnc(O)c1[N+](=O)[O-] + O (water): -104.3 | -94.1 | 16.5
CS(=O)c1ccnc(O)c1 + ClCl (chlorine) ⇌ O=S(CCl)c1ccnc(O)c1 + Cl (hydrogen chloride): -101.0 | -98.1 | 17.2
CS(=O)c1ccnc(O)c1 + ClCl (chlorine) ⇌ CS(=O)c1ccnc(O)c1Cl + Cl (hydrogen chloride): -111.5 | -108.1 | 18.9
CS(=O)c1ccnc(O)c1 + ClCl (chlorine) ⇌ CS(=O)c1cc(O)nc(Cl)c1 + Cl (hydrogen chloride): -125.0 | -122.7 | 21.5
N#CCCC(=O)OC(=O)CC1CCC1 + [H][H] (hydrogen) ⇌ CCCCCC(=O)OC(=O)CCC#N: -136.5 | -104.1 | 18.2
N#CCCC(=O)OC(=O)CC1CCC1 + [H][H] (hydrogen) ⇌ CCC(C)CC(=O)OC(=O)CCC#N: -141.1 | -107.2 | 18.8
N#CCCC(=O)OC(=O)CC1CCC1 + ClCl (chlorine) ⇌ N#CCCC(=O)OC(=O)CC1CCC1Cl + Cl (hydrogen chloride): -132.8 | -127.5 | 22.3
N#CCCC(=O)OC(=O)CC1CCC1 + O (water) ⇌ N#CCCC(=O)O + O=C(O)CC1CCC1 (carboxymethylcyclobutane): -43.6 | -50.8 | 8.9
N#CCCC(=O)OC(=O)CC1CCC1 + C (methane) ⇌ CC(=O)OC(=O)CC1CCC1 + CCC#N: 6.2 | -4.9 | 0.9
N#CCCC(=O)OC(=O)CC1CCC1 + O (water) ⇌ NC(=O)CCC(=O)OC(=O)CC1CCC1: -77.7 | -27.1 | 4.7
N#CCCC(=O)OC(=O)CC1CCC1 + ClCl (chlorine) ⇌ N#CC(Cl)CC(=O)OC(=O)CC1CCC1 + Cl (hydrogen chloride): -92.4 | -87.8 | 15.4
N#CCCC(=O)OC(=O)CC1CCC1 + C (methane) ⇌ CCCC#N + O=COC(=O)CC1CCC1: 24.8 | 14.0 | -2.5
CC(=O)COC(=O)NCN + O (water) ⇌ CC(O)(O)COC(=O)NCN: -32.6 | 18.8 | -3.3
CC(=O)COC(=O)NCN + O (water) ⇌ CC(=O)CO + NCNC(=O)O: 3.2 | -4.8 | 0.8
CC(=O)COC(=O)NCN + ClCl (chlorine) ⇌ CC(=O)C(Cl)OC(=O)NCN + Cl (hydrogen chloride): -107.7 | -107.5 | 18.8
CC(=O)COC(=O)NCN + ClCl (chlorine) ⇌ CC(=O)COC(=O)NC(N)Cl + Cl (hydrogen chloride): -128.3 | -124.0 | 21.7
CC(=O)COC(=O)NCN + [H][H] (hydrogen) ⇌ CC(O)COC(=O)NCN: -68.5 | -29.6 | 5.2
CC(=O)COC(=O)NCN + CO (methanol) ⇌ COC(C)(O)COC(=O)NCN: -44.0 | 15.7 | -2.8
CC(=O)COC(=O)NCN + C#N (hydrogen cyanide) ⇌ CC(O)(C#N)COC(=O)NCN: -51.7 | -1.2 | 0.2
CC(=O)COC(=O)NCN + O (water) ⇌ CC(=O)COC(=O)O + NCN: 43.3 | 39.3 | -6.9
O=CCN(C=O)CCCl + ClCl (chlorine) ⇌ O=CCN(C=O)CC(Cl)Cl + Cl (hydrogen chloride): -112.4 | -109.4 | 19.2
O=CCN(C=O)CCCl + C#N (hydrogen cyanide) ⇌ N#CC(O)CN(C=O)CCCl: -66.3 | -16.9 | 3.0
O=CCN(C=O)CCCl + CO (methanol) ⇌ COC(O)CN(C=O)CCCl: -59.7 | -3.0 | 0.5
O=CCN(C=O)CCCl + C (methane) ⇌ CC=O (acetaldehyde) + CN(C=O)CCCl: 7.6 | -2.6 | 0.5
O=CCN(C=O)CCCl + CN (methylamine) ⇌ CN=CCN(C=O)CCCl + O (water): -27.0 | -21.1 | 3.7
O=CCN(C=O)CCCl + [H][H] (hydrogen) ⇌ O=CN(CCO)CCCl: -80.1 | -41.3 | 7.2
O=CCN(C=O)CCCl + OO (hydrogen peroxide) ⇌ O=CCN(CCCl)C(=O)O + O (water): -347.1 | -341.6 | 59.8
O=CCN(C=O)CCCl + NO (hydroxylamine) ⇌ O=CN(CC=NO)CCCl + O (water): -53.4 | -47.0 | 8.2
C=CCNC(=O)NCO + C (methane) ⇌ C=CC (propene) + CNC(=O)NCO: 15.6 | 4.0 | -0.7
C=CCNC(=O)NCO + ClCl (chlorine) ⇌ C=CC(Cl)NC(=O)NCO + Cl (hydrogen chloride): -125.8 | -125.7 | 22.0
C=CCNC(=O)NCO + Cl (hydrogen chloride) ⇌ O=C(NCO)NCCCCl: -66.0 | -19.6 | 3.4
C=CCNC(=O)NCO + Cl (hydrogen chloride) ⇌ CC(Cl)CNC(=O)NCO: -80.4 | -36.7 | 6.4
C=CCNC(=O)NCO + BrBr (bromine) ⇌ O=C(NCO)NCC(Br)CBr: -120.2 | -71.2 | 12.5
C=CCNC(=O)NCO + O (water) ⇌ C=CCNC(=O)O + NCO: 19.1 | 9.4 | -1.6
C=CCNC(=O)NCO + ClCl (chlorine) ⇌ C=CCNC(=O)NC(O)Cl + Cl (hydrogen chloride): -124.0 | -126.0 | 22.1
C=CCNC(=O)NCO + O (water) ⇌ C=CCN + O=C(O)NCO: 18.9 | 12.0 | -2.1
NS(=O)(=O)Cc1ccc(Cl)cc1 + O[N+](=O)[O-] (nitric acid) ⇌ NS(=O)(=O)Cc1ccc(Cl)cc1[N+](=O)[O-] + O (water): -110.4 | -102.1 | 17.9
NS(=O)(=O)Cc1ccc(Cl)cc1 + C (methane) ⇌ CS(N)(=O)=O + Cc1ccc(Cl)cc1: 12.0 | -0.4 | 0.1
NS(=O)(=O)Cc1ccc(Cl)cc1 + ClCl (chlorine) ⇌ NS(=O)(=O)C(Cl)c1ccc(Cl)cc1 + Cl (hydrogen chloride): -99.8 | -95.8 | 16.8
NS(=O)(=O)Cc1ccc(Cl)cc1 + O[N+](=O)[O-] (nitric acid) ⇌ NS(=O)(=O)Cc1ccc(Cl)c([N+](=O)[O-])c1 + O (water): -95.9 | -89.3 | 15.6
NS(=O)(=O)Cc1ccc(Cl)cc1 + ClCl (chlorine) ⇌ NS(=O)(=O)Cc1ccc(Cl)c(Cl)c1 + Cl (hydrogen chloride): -113.1 | -110.0 | 19.3
NS(=O)(=O)Cc1ccc(Cl)cc1 + ClCl (chlorine) ⇌ NS(=O)(=O)Cc1ccc(Cl)cc1Cl + Cl (hydrogen chloride): -118.6 | -115.6 | 20.3
CCNCC(C)C + ClCl (chlorine) ⇌ CCNCC(C)CCl + Cl (hydrogen chloride): -123.0 | -119.7 | 21.0
CCNCC(C)C + C (methane) ⇌ CC(C)C (isobutane) + CCNC: 17.8 | 13.3 | -2.3
CCNCC(C)C + ClCl (chlorine) ⇌ CC(C)CNC(C)Cl + Cl (hydrogen chloride): -155.8 | -151.7 | 26.6
CCNCC(C)C + C (methane) ⇌ CC (ethane) + CNCC(C)C: 19.1 | 16.2 | -2.8
CS(=O)(=O)C1CCC=C1C#N + ClCl (chlorine) ⇌ CS(=O)(=O)C1C(C#N)=CCC1Cl + Cl (hydrogen chloride): -116.9 | -114.5 | 20.1
CS(=O)(=O)C1CCC=C1C#N + Br (hydrogen bromide) ⇌ CS(=O)(=O)C1CCC(Br)C1C#N: -51.2 | -5.0 | 0.9
CS(=O)(=O)C1CCC=C1C#N + O (water) ⇌ CS(=O)(=O)C1CCC(O)C1C#N: -34.4 | 13.1 | -2.3
CS(=O)(=O)C1CCC=C1C#N + O (water) ⇌ CS(=O)(=O)C1CCCC1(O)C#N: -29.5 | 20.2 | -3.5
CS(=O)(=O)C1CCC=C1C#N + Cl (hydrogen chloride) ⇌ CS(=O)(=O)C1CCC(Cl)C1C#N: -43.9 | 1.8 | -0.3
CS(=O)(=O)C1CCC=C1C#N + O (water) ⇌ CS(=O)(=O)C1CCC=C1C(N)=O: -82.9 | -32.8 | 5.7
CS(=O)(=O)C1CCC=C1C#N + [H][H] (hydrogen) ⇌ CS(=O)(=O)C1CCCC1C#N: -107.4 | -71.1 | 12.5
CS(=O)(=O)C1CCC=C1C#N + C (methane) ⇌ C#N (hydrogen cyanide) + CC1=CCCC1S(C)(=O)=O: 31.2 | 29.2 | -5.1